Computed conformers of N#Cc1ncc([C@@H](O)[C@]23CCN[C@H]2CCN3)cn1 (gas phase, atoms numbered as in the SMILES, hydrogens last, from a machine-learned potential, ±0.1 kcal/mol):

| conformer | shape | relative energy (kcal/mol) |
| --- | --- | --- |
| 1 | C5-C6-C7-O8 -29°; C6-C7-O8-H21 167°; C6-C7-C9-C10 59°; hydrogen bond O8-H···N16 2.10 Å | 0.00 |
| 2 | C5-C6-C7-O8 160°; C6-C7-O8-H21 141°; C6-C7-C9-C10 -63°; hydrogen bond O8-H···N12 2.18 Å | 0.77 |
| 3 | C5-C6-C7-O8 -36°; C6-C7-O8-H21 84°; C6-C7-C9-C10 173°; hydrogen bond O8-H···N16 2.23 Å | 1.20 |
| 4 | C5-C6-C7-O8 -31°; C6-C7-O8-H21 174°; C6-C7-C9-C10 72°; hydrogen bond O8-H···N16 2.09 Å | 1.46 |
| 5 | C5-C6-C7-O8 -20°; C6-C7-O8-H21 140°; C6-C7-C9-C10 -62°; hydrogen bond O8-H···N12 2.05 Å | 1.89 |